## Bond strengths of N#CCC1NC1OC(F)(F)F, calculated (isolated molecules, 298.15 K, from a machine-learned potential, ±2 kJ/mol)

{"bond": "C-C", "radicals_formed": "[CH2]C#N + FC(F)(F)OC1[CH]N1", "bond_dissociation_enthalpy_kj_per_mol": 369.9}
{"bond": "C-H", "radicals_formed": "N#C[CH]C1NC1OC(F)(F)F + hydrogen atom ([H])", "bond_dissociation_enthalpy_kj_per_mol": 379.3}
{"bond": "C-O", "radicals_formed": "N#CCC1NC1[O] + F[C](F)F", "bond_dissociation_enthalpy_kj_per_mol": 379.8}
{"bond": "N-H", "radicals_formed": "N#CCC1[N]C1OC(F)(F)F + hydrogen atom ([H])", "bond_dissociation_enthalpy_kj_per_mol": 417.6}
{"bond": "C-O", "radicals_formed": "N#CCC1[CH]N1 + [O]C(F)(F)F", "bond_dissociation_enthalpy_kj_per_mol": 436.6}
{"bond": "C-H", "radicals_formed": "N#CC[C]1NC1OC(F)(F)F + hydrogen atom ([H])", "bond_dissociation_enthalpy_kj_per_mol": 438.0}
{"bond": "C-H", "radicals_formed": "N#CCC1N[C]1OC(F)(F)F + hydrogen atom ([H])", "bond_dissociation_enthalpy_kj_per_mol": 438.1}
{"bond": "C-C", "radicals_formed": "[C]#N + [CH2]C1NC1OC(F)(F)F", "bond_dissociation_enthalpy_kj_per_mol": 488.3}
{"bond": "C-F", "radicals_formed": "N#CCC1NC1O[C](F)F + fluorine atom ([F])", "bond_dissociation_enthalpy_kj_per_mol": 534.6}